Calculated bond strengths (isolated molecules, 298.15 K, some bonds left out, from a machine-learned potential, ±0.018 eV):

**C1OC1C1CS1**

| bond | radicals formed | bond dissociation enthalpy (eV) |
| --- | --- | --- |
| C-C | [CH]1CO1 + [CH]1CS1 | 4.277 |
| C-H | C1S[C]1C1CO1 + [H] (hydrogen atom) | 4.364 |
| C-H | C1O[C]1C1CS1 + [H] (hydrogen atom) | 4.372 |
| C-H | [CH]1SC1C1CO1 + [H] (hydrogen atom) | 4.405 |
| C-H | [CH]1OC1C1CS1 + [H] (hydrogen atom) | 4.502 |

**C=C(C)C1CS1**

| bond | radicals formed | bond dissociation enthalpy (eV) |
| --- | --- | --- |
| C-H | [CH2]C(=C)C1CS1 + [H] (hydrogen atom) | 3.900 |
| C-H | C=C(C)[C]1CS1 + [H] (hydrogen atom) | 3.939 |
| C-C | C=[C]C1CS1 + [CH3] (methyl radical) | 4.220 |
| C-H | C=C(C)C1[CH]S1 + [H] (hydrogen atom) | 4.379 |
| C-C | C=[C]C + [CH]1CS1 | 4.380 |
| C-H | [CH]=C(C)C1CS1 + [H] (hydrogen atom) | 4.853 |

**CC(=O)CC1CS1**

| bond | radicals formed | bond dissociation enthalpy (eV) |
| --- | --- | --- |
| C-C | [CH3] (methyl radical) + O=[C]CC1CS1 | 3.673 |
| C-C | [CH2]C(C)=O + [CH]1CS1 | 3.755 |
| C-H | CC(=O)[CH]C1CS1 + [H] (hydrogen atom) | 3.860 |
| C-H | [CH2]C(=O)CC1CS1 + [H] (hydrogen atom) | 4.183 |
| C-H | CC(=O)C[C]1CS1 + [H] (hydrogen atom) | 4.330 |
| C-H | CC(=O)CC1[CH]S1 + [H] (hydrogen atom) | 4.403 |